**Proton affinities (calculated, gas phase, 298.15 K, from a machine-learned potential, ±0.6 kcal/mol)**

**C#Cc1cccc(OCN(C)C)c1**

ion formed	atom	proton affinity (kcal/mol)
C#Cc1cccc(OC[NH+](C)C)c1	N	224.2

**C#Cc1cccc(OCNC(C)=O)c1**

ion formed	atom	proton affinity (kcal/mol)
C#Cc1cccc(OCNC(C)=[OH+])c1	O	211.7

**C#Cc1cccc(OCOC(C)=O)c1**

ion formed	atom	proton affinity (kcal/mol)
C#Cc1cccc(OCOC(C)=[OH+])c1	O	197.6
C#Cc1cccc([OH+]COC(C)=O)c1	O	193.3
C#Cc1cccc(OC[OH+]C(C)=O)c1	O	180.8